## Vibrations (calculated, isolated molecules, harmonic)

### C[Si](C)(C)[C@@]12C[C@@H](Cl)[C@]1(C#N)CO2, C9H14ClNOSi

Vibrational wavenumbers, cm⁻¹: 33, 40, 72, 113, 123, 135, 153, 163, 174, 183, 192, 201, 238, 254, 273, 307, 325, 371, 437, 531, 544, 606, 640, 660, 685, 705, 709, 720, 766, 768, 845, 870, 870, 873, 935, 956, 1003, 1011, 1018, 1062, 1111, 1138, 1173, 1188, 1238, 1269, 1281, 1289, 1291, 1298, 1303, 1351, 1456, 1460, 1462, 1463, 1471, 1471, 1479, 1522, 2284, 3027, 3027, 3029, 3041, 3071, 3101, 3110, 3111, 3112, 3113, 3114, 3115, 3118, 3143
Zero-point energy: 132.7 kcal/mol
Entropy at 298.15 K (vibrations below 60 cm^-1 counted as 60): 525.3 J/(mol K)
Rotational constants (GHz): 0.918, 0.466, 0.455

### Cc1ccc2cc(CN)oc2c1, C10H11NO

Vibrational wavenumbers, cm⁻¹: 27, 64, 82, 154, 198, 245, 280, 303, 346, 385, 435, 472, 480, 580, 609, 654, 719, 760, 771, 804, 830, 844, 875, 881, 911, 950, 963, 980, 1024, 1063, 1103, 1141, 1148, 1156, 1178, 1228, 1296, 1306, 1334, 1362, 1382, 1398, 1418, 1462, 1484, 1497, 1503, 1531, 1626, 1647, 1670, 1672, 3038, 3059, 3104, 3111, 3128, 3176, 3196, 3198, 3254, 3499, 3583
Zero-point energy: 119.5 kcal/mol
Entropy at 298.15 K (vibrations below 60 cm^-1 counted as 60): 428.5 J/(mol K)
Rotational constants (GHz): 2.640, 0.528, 0.455

### CO[C@@H]1[C@@H](N(C)CCO)[C@@H](NCN)SC[C@@H]1S(C)(=O)=O, C11H25N3O4S2

Vibrational wavenumbers, cm⁻¹: 38, 53, 59, 62, 68, 84, 99, 110, 119, 142, 154, 166, 184, 206, 212, 226, 236, 262, 271, 290, 297, 304, 310, 323, 336, 355, 367, 395, 425, 458, 472, 484, 491, 518, 539, 574, 591, 626, 648, 687, 702, 751, 775, 781, 842, 873, 883, 897, 907, 965, 975, 978, 990, 1016, 1029, 1042, 1051, 1064, 1085, 1104, 1108, 1146, 1153, 1158, 1164, 1173, 1184, 1198, 1221, 1223, 1238, 1245, 1254, 1258, 1269, 1284, 1314, 1318, 1331, 1336, 1344, 1367, 1372, 1373, 1381, 1388, 1422, 1437, 1438, 1455, 1455, 1458, 1471, 1473, 1483, 1495, 1496, 1509, 1512, 1515, 1520, 1524, 1538, 1643, 2956, 2969, 2988, 2996, 3009, 3010, 3028, 3046, 3056, 3064, 3065, 3077, 3079, 3090, 3104, 3132, 3149, 3159, 3161, 3164, 3194, 3498, 3561, 3593, 3707
Zero-point energy: 242.2 kcal/mol
Entropy at 298.15 K (vibrations below 60 cm^-1 counted as 60): 655.2 J/(mol K)
Rotational constants (GHz): 0.311, 0.289, 0.183

### CO[C@@H]1[C@@H](N(C)CCO)[C@@H](NCN)SC[C@H]1S(C)(=O)=O, C11H25N3O4S2

Vibrational wavenumbers, cm⁻¹: 30, 31, 47, 56, 60, 78, 98, 115, 131, 136, 159, 178, 190, 193, 194, 213, 240, 243, 247, 270, 273, 282, 293, 311, 323, 340, 366, 380, 420, 432, 462, 473, 485, 505, 514, 519, 557, 625, 680, 699, 735, 764, 772, 812, 844, 860, 867, 903, 909, 966, 973, 978, 990, 998, 1039, 1041, 1074, 1080, 1085, 1104, 1113, 1142, 1147, 1157, 1164, 1177, 1181, 1187, 1193, 1214, 1232, 1236, 1244, 1261, 1273, 1290, 1311, 1315, 1324, 1334, 1350, 1357, 1370, 1372, 1377, 1399, 1406, 1419, 1437, 1450, 1461, 1462, 1467, 1482, 1488, 1489, 1496, 1500, 1512, 1518, 1522, 1533, 1533, 1644, 2988, 3007, 3013, 3013, 3031, 3034, 3047, 3061, 3069, 3080, 3081, 3085, 3087, 3094, 3117, 3125, 3126, 3132, 3139, 3162, 3182, 3503, 3532, 3598, 3732
Zero-point energy: 241.9 kcal/mol
Entropy at 298.15 K (vibrations below 60 cm^-1 counted as 60): 663.1 J/(mol K)
Rotational constants (GHz): 0.372, 0.232, 0.172

### CO[C@@H]1[C@@H](N(C)CCO)[C@H](NCN)SC[C@@H]1S(C)(=O)=O, C11H25N3O4S2

Vibrational wavenumbers, cm⁻¹: 32, 39, 47, 52, 66, 89, 93, 104, 126, 137, 144, 164, 172, 192, 210, 226, 233, 245, 250, 266, 280, 293, 304, 316, 332, 341, 347, 378, 409, 433, 477, 484, 494, 522, 528, 539, 613, 634, 669, 721, 760, 774, 811, 820, 854, 860, 890, 906, 936, 958, 971, 977, 979, 994, 1025, 1030, 1072, 1075, 1092, 1099, 1128, 1136, 1137, 1158, 1169, 1173, 1180, 1184, 1191, 1227, 1232, 1237, 1243, 1256, 1271, 1298, 1314, 1331, 1332, 1347, 1355, 1357, 1363, 1375, 1383, 1396, 1405, 1414, 1431, 1447, 1460, 1463, 1470, 1474, 1487, 1505, 1506, 1506, 1514, 1517, 1518, 1529, 1533, 1642, 2942, 2958, 2969, 3020, 3020, 3028, 3048, 3054, 3057, 3071, 3075, 3079, 3081, 3104, 3111, 3123, 3125, 3136, 3144, 3164, 3168, 3508, 3549, 3602, 3763
Zero-point energy: 242.1 kcal/mol
Entropy at 298.15 K (vibrations below 60 cm^-1 counted as 60): 661.1 J/(mol K)
Rotational constants (GHz): 0.393, 0.234, 0.192

### N[C@@H](C=O)CC=O, C4H7NO2

Vibrational wavenumbers, cm⁻¹: 71, 105, 176, 191, 272, 312, 379, 442, 558, 727, 746, 832, 858, 947, 977, 998, 1112, 1136, 1205, 1261, 1316, 1382, 1384, 1410, 1421, 1440, 1657, 1770, 1781, 2920, 2958, 3043, 3055, 3100, 3514, 3604
Zero-point energy: 70.1 kcal/mol
Entropy at 298.15 K (vibrations below 60 cm^-1 counted as 60): 360.0 J/(mol K)
Rotational constants (GHz): 3.220, 2.552, 1.981